## Enthalpies of homolysis (calculated, gas phase, 298.15 K, ±0.6 kcal/mol)

### CC(N)(C#N)[Si](C)(C)C

bond	radicals formed	enthalpy of homolysis (kcal/mol)
C-C	methyl radical, [CH3] + C[Si](C)(C)[C](N)C#N	70.0
C-Si	C[C](N)C#N + C[Si](C)C	73.1
C-N	C[C](C#N)[Si](C)(C)C + amino radical, [NH2]	74.0
C-Si	C[Si](C)C(C)(N)C#N + methyl radical, [CH3]	93.6
N-H	CC([NH])(C#N)[Si](C)(C)C + hydrogen atom, [H]	97.3
C-H	[CH2]C(N)(C#N)[Si](C)(C)C + hydrogen atom, [H]	100.2
C-H	[CH2][Si](C)(C)C(C)(N)C#N + hydrogen atom, [H]	101.3
C-C	C[C](N)[Si](C)(C)C + [C]#N	109.3

### CC(=O)CC=Cc1cccc(CC(C)=O)c1

bond	radicals formed	enthalpy of homolysis (kcal/mol)
C-C	acetyl radical, C[C]=O + [CH2]C=Cc1cccc(CC(C)=O)c1	64.7
C-C	[CH2]c1cccc(C=CCC(C)=O)c1 + acetyl radical, C[C]=O	72.0
C-H	CC(=O)[CH]C=Cc1cccc(CC(C)=O)c1 + hydrogen atom, [H]	76.9
C-H	CC(=O)[CH]c1cccc(C=CCC(C)=O)c1 + hydrogen atom, [H]	84.2
C-C	CC(=O)CC=Cc1cccc(C[C]=O)c1 + methyl radical, [CH3]	84.9
C-C	methyl radical, [CH3] + CC(=O)Cc1cccc(C=CC[C]=O)c1	84.9
C-C	[CH2]C(C)=O + [CH]=Cc1cccc(CC(C)=O)c1	95.9
C-H	[CH2]C(=O)Cc1cccc(C=CCC(C)=O)c1 + hydrogen atom, [H]	96.5
C-H	[CH2]C(=O)CC=Cc1cccc(CC(C)=O)c1 + hydrogen atom, [H]	97.5
C-C	CC(=O)CC=Cc1c[c]ccc1 + [CH2]C(C)=O	97.7
C-H	CC(=O)CC=[C]c1cccc(CC(C)=O)c1 + hydrogen atom, [H]	105.4
C-H	CC(=O)C[C]=Cc1cccc(CC(C)=O)c1 + hydrogen atom, [H]	108.9
C-H	CC(=O)CC=Cc1[c]c(CC(C)=O)ccc1 + hydrogen atom, [H]	111.3
C-H	CC(=O)CC=Cc1c[c]cc(CC(C)=O)c1 + hydrogen atom, [H]	112.5
C-H	CC(=O)CC=Cc1cc[c]c(CC(C)=O)c1 + hydrogen atom, [H]	112.8
C-H	CC(=O)CC=Cc1[c]ccc(CC(C)=O)c1 + hydrogen atom, [H]	113.1
C-C	[CH]=CCC(C)=O + CC(=O)Cc1c[c]ccc1	117.4

### CCc1coc(C(F)(F)F)n1

bond	radicals formed	enthalpy of homolysis (kcal/mol)
C-C	methyl radical, [CH3] + [CH2]c1coc(C(F)(F)F)n1	79.8
C-H	C[CH]c1coc(C(F)(F)F)n1 + hydrogen atom, [H]	88.9
C-H	[CH2]Cc1coc(C(F)(F)F)n1 + hydrogen atom, [H]	102.1
C-C	CCc1co[c]n1 + F[C](F)F	110.9
C-C	ethyl radical, [CH2]C + FC(F)(F)c1n[c]co1	111.8
C-F	CCc1coc([C](F)F)n1 + fluorine atom, [F]	118.1
C-H	CCc1[c]oc(C(F)(F)F)n1 + hydrogen atom, [H]	121.8

### NCCCc1ccc(C(F)(F)F)cc1

bond	radicals formed	enthalpy of homolysis (kcal/mol)
C-C	[CH2]CN + [CH2]c1ccc(C(F)(F)F)cc1	78.6
C-C	[CH2]N + [CH2]Cc1ccc(C(F)(F)F)cc1	83.4
C-N	amino radical, [NH2] + [CH2]CCc1ccc(C(F)(F)F)cc1	86.4
C-H	NCC[CH]c1ccc(C(F)(F)F)cc1 + hydrogen atom, [H]	88.6
C-H	N[CH]CCc1ccc(C(F)(F)F)cc1 + hydrogen atom, [H]	92.1
C-H	NC[CH]Cc1ccc(C(F)(F)F)cc1 + hydrogen atom, [H]	99.5
N-H	[NH]CCCc1ccc(C(F)(F)F)cc1 + hydrogen atom, [H]	99.6
C-C	[CH2]CCN + FC(F)(F)c1cc[c]cc1	104.4
C-C	NCCCc1cc[c]cc1 + F[C](F)F	111.3
C-H	NCCCc1[c]cc(C(F)(F)F)cc1 + hydrogen atom, [H]	112.9
C-H	NCCCc1c[c]c(C(F)(F)F)cc1 + hydrogen atom, [H]	113.7
C-F	NCCCc1ccc([C](F)F)cc1 + fluorine atom, [F]	119.8

### CN(C)C1COC(C#N)C1

bond	radicals formed	enthalpy of homolysis (kcal/mol)
C-N	C[N]C + N#CC1C[CH]CO1	77.8
C-N	methyl radical, [CH3] + C[N]C1COC(C#N)C1	78.6
C-H	CN(C)C1CO[C](C#N)C1 + hydrogen atom, [H]	85.0
C-H	CN(C)[C]1COC(C#N)C1 + hydrogen atom, [H]	91.2
C-H	[CH2]N(C)C1COC(C#N)C1 + hydrogen atom, [H]	92.3
C-H	CN(C)C1[CH]OC(C#N)C1 + hydrogen atom, [H]	95.9
C-H	CN(C)C1[CH]C(C#N)OC1 + hydrogen atom, [H]	100.4
C-C	CN(C)C1C[CH]OC1 + [C]#N	112.4

### CN(C)CC#CCCc1ccccc1

bond	radicals formed	enthalpy of homolysis (kcal/mol)
C-C	[CH2]C#CCN(C)C + benzyl radical, [CH2]c1ccccc1	67.0
C-N	C[N]C + [CH2]C#CCCc1ccccc1	68.3
C-N	methyl radical, [CH3] + C[N]CC#CCCc1ccccc1	80.1
C-H	CN(C)[CH]C#CCCc1ccccc1 + hydrogen atom, [H]	81.2
C-H	CN(C)CC#C[CH]Cc1ccccc1 + hydrogen atom, [H]	88.0
C-H	CN(C)CC#CC[CH]c1ccccc1 + hydrogen atom, [H]	89.9
C-H	[CH2]N(C)CC#CCCc1ccccc1 + hydrogen atom, [H]	92.4
C-C	[CH2]CC#CCN(C)C + phenyl radical, [c]1ccccc1	104.3
C-H	CN(C)CC#CCCc1[c]cccc1 + hydrogen atom, [H]	111.8
C-H	CN(C)CC#CCCc1c[c]ccc1 + hydrogen atom, [H]	112.3
C-H	CN(C)CC#CCCc1cc[c]cc1 + hydrogen atom, [H]	112.9
C-C	[CH2]N(C)C + [C]#CCCc1ccccc1	116.3
C-C	[C]#CCN(C)C + [CH2]Cc1ccccc1	124.9